Calculated tautomeric equilibria (isolated molecules, 298.15 K, ±0.013 to 0.03 eV):

tautomer A: tautomer B, ΔH (A to B) (eV), ΔG (A to B) (eV), B at equilibrium (%)
NC(=CCl)c1ccccc1: N=C(CCl)c1ccccc1, 0.010, 0.017, 34
COC1C=C(O)N(c2ccccc2)C1: COC1CC(=O)N(c2ccccc2)C1, -1.138, -1.142, >99
OC1=CCC=CC1: O=C1C=CCCC1, -0.475, -0.469, >99
OC1=CCCC=C1: O=C1C=CCCC1, -0.532, -0.533, >99
OC1=CC=CCC1: O=C1C=CCCC1, -0.456, -0.458, >99
O=C1CC=CCC1: O=C1C=CCCC1, -0.128, -0.114, 99
O=C(O)C=CCC(=O)C[N+](=O)[O-]: O=C(O)CC=CC(=O)C[N+](=O)[O-], -0.036, -0.039, 82
O=[N+]([O-])C=C(O)C=CC=C(O)O: O=C(O)CC=CC(=O)C[N+](=O)[O-], -0.634, -0.682, >99
O=C(O)C=CC=C(O)C=[N+]([O-])O: O=C(O)CC=CC(=O)C[N+](=O)[O-], -0.238, -0.283, >99
O=C(O)C=CCC(=O)C=[N+]([O-])O: O=C(O)CC=CC(=O)C[N+](=O)[O-], -0.357, -0.384, >99
C=C(O)OC1CCC(N)CC1: CC(=O)OC1CCC(N)CC1, -1.157, -1.187, >99
N=C1CC(c2ccccc2)OC1O: NC1CC(c2ccccc2)OC1=O, -0.863, -0.857, >99
NC1=C(O)OC(c2ccccc2)C1: NC1CC(c2ccccc2)OC1=O, -1.026, -1.025, >99
NC1=CC(c2ccccc2)OC1O: NC1CC(c2ccccc2)OC1=O, -0.836, -0.835, >99
C#CCC1=C(O)NC1: C#CCC1CNC1=O, -1.294, -1.312, >99
C#CCC1CN=C1O: C#CCC1CNC1=O, -0.696, -0.714, >99
C=C(O)NCS: CC(=O)NCS, -1.050, -1.088, >99
CC(O)=NCS: CC(=O)NCS, -0.578, -0.608, >99
C=C(N)C(O)NCC#N: CC(N)C(=O)NCC#N, -1.064, -1.090, >99
CC(N)=C(O)NCC#N: CC(N)C(=O)NCC#N, -1.027, -1.029, >99
CC(=N)C(O)NCC#N: CC(N)C(=O)NCC#N, -0.805, -0.826, >99
CC(N)C(O)=NCC#N: CC(N)C(=O)NCC#N, -0.500, -0.519, >99
COC1(Br)CC(C(=O)C=[N+]([O-])O)(C(C)C)O1: COC1(Br)CC(C(=O)C[N+](=O)[O-])(C(C)C)O1, -0.490, -0.482, >99
COC1(Br)CC(C(O)=C=[N+]([O-])O)(C(C)C)O1: COC1(Br)CC(C(=O)C[N+](=O)[O-])(C(C)C)O1, -1.959, -1.944, >99
COC1(Br)CC(C(O)=C[N+](=O)[O-])(C(C)C)O1: COC1(Br)CC(C(=O)C[N+](=O)[O-])(C(C)C)O1, -0.006, -0.042, 84
CC(O)=Nc1csc(=N)[nH]1: CC(=O)Nc1csc(N)n1, -0.933, -0.954, >99
C=C(O)Nc1csc(=N)[nH]1: CC(=O)Nc1csc(N)n1, -1.598, -1.607, >99
C=C(O)Nc1csc(N)n1: CC(=O)Nc1csc(N)n1, -1.088, -1.111, >99
CC(=O)Nc1csc(=N)[nH]1: CC(=O)Nc1csc(N)n1, -0.523, -0.517, >99
OC(CCl)=Nc1ccccc1: O=C(CCl)Nc1ccccc1, -0.572, -0.585, >99
OC(=CCl)Nc1ccccc1: O=C(CCl)Nc1ccccc1, -0.995, -1.000, >99